Enthalpies of isomers (calculated, gas phase, 298.15 K, ±0.3 kcal/mol):

**C14H19ClN4O**

isomer	relative enthalpy (kcal/mol)
N#C[C@]1(Cl)CCN[C@H]2CCC[C@@H]([C@H](O)c3c[nH]cn3)[C@H]21	0.0
N#C[C@]1(Cl)CCN[C@H]2CCC[C@@H]([C@@H](O)c3c[nH]cn3)[C@@H]21	0.6
N#C[C@]1(Cl)CCN[C@H]2CCC[C@H]([C@@H](O)c3c[nH]cn3)[C@H]21	3.6
N#C[C@]1(Cl)CCN[C@H]2CCC[C@@H]([C@@H](O)c3c[nH]cn3)[C@H]21	4.0

**C4H3NO5**

isomer	relative enthalpy (kcal/mol)
O=C1C[C@H]([N+](=O)[O-])C(=O)O1	0.0
O=C=C(C[N+](=O)[O-])C(=O)O	11.7
O=C=C(CC(=O)O)[N+](=O)[O-]	18.8
O=CC(=O)CC(=O)[N+](=O)[O-]	29.8

**C16H22N2O3S**

isomer	relative enthalpy (kcal/mol)
NC[C@H]1CC[C@H](OC(=O)c2cccnc2)[C@H]2CCOC[C@]12S	0.0
NC[C@H]1CC[C@H](OC(=O)c2cccnc2)[C@@H]2CCOC[C@@]12S	4.0
NC[C@H]1CC[C@H](OC(=O)c2cccnc2)[C@H]2CCOC[C@@]12S	4.5
NC[C@H]1CC[C@@H](OC(=O)c2cccnc2)[C@H]2CCOC[C@]12S	6.5

**C11H8F3N**

isomer	relative enthalpy (kcal/mol)
N#C/C=C\Cc1ccc(C(F)(F)F)cc1	0.0
N#C/C=C/Cc1ccc(C(F)(F)F)cc1	0.3

**C9H17N3O2**

isomer	relative enthalpy (kcal/mol)
NC[C@H]1CC[C@]2(NO)C[C@@H]2[C@H]1/C=N/O	0.0
NC[C@H]1CC[C@]2(NO)C[C@@H]2[C@@H]1/C=N/O	0.1
NC[C@H]1CC[C@@]2(NO)C[C@H]2[C@H]1/C=N/O	2.3
NC[C@H]1CC[C@]2(NO)C[C@H]2[C@H]1/C=N\O	34.5

**C15H20N6OS**

isomer	relative enthalpy (kcal/mol)
c1cc(S[C@H]2[C@H](COc3nnn[nH]3)C[C@@H]3CCCC[C@H]32)cnn1	0.0
c1cc(S[C@H]2[C@H](COc3nnn[nH]3)C[C@H]3CCCC[C@H]32)cnn1	2.3
c1cc(S[C@H]2[C@H](COc3nnn[nH]3)C[C@H]3CCCC[C@@H]32)cnn1	2.6
c1cc(S[C@H]2[C@@H](COc3nnn[nH]3)C[C@H]3CCCC[C@H]32)cnn1	4.0

**C11H15N5OS2**

isomer	relative enthalpy (kcal/mol)
O[C@H](c1nncs1)[C@@H]1CC[C@H](NCn2cccn2)S1	0.0
O[C@H](c1nncs1)[C@H]1CC[C@@H](NCn2cccn2)S1	3.0
O[C@H](c1nncs1)[C@H]1CC[C@H](NCn2cccn2)S1	6.2
O[C@H](c1nncs1)[C@@H]1CC[C@@H](NCn2cccn2)S1	7.1

**C15H28N4O4S**

isomer	relative enthalpy (kcal/mol)
C=C[C@]1(N[C@@H](CCO[C@H]2CCS[C@H](N(C)C)C2)[N+](=O)[O-])CCON1	0.0
C=C[C@]1(N[C@H](CCO[C@@H]2CCS[C@H](N(C)C)C2)[N+](=O)[O-])CCON1	2.8
C=C[C@]1(N[C@H](CCO[C@H]2CCS[C@H](N(C)C)C2)[N+](=O)[O-])CCON1	4.5